Conformers, calculated (gas phase, atoms numbered as in the SMILES, hydrogens last, machine-learned potential, ±0.4 kJ/mol)

O=C(O)[C@H]1CC[C@](B(O)O)(S(=O)(=O)c2cnc(O)s2)N1

conformer: shape, ΔE (kJ/mol)
- 1: O1-C2-O3-H21 0°; O1-C2-C4-C5 83°; C6-C7-B8-O9 -75°; C7-B8-O9-H27 -9°; C7-B8-O10-H28 -179°; hydrogen bond O9-H···O13 2.06 Å; hydrogen bond N20-H···O10 2.29 Å, 0.0
- 2: O1-C2-O3-H21 -178°; O1-C2-C4-C5 -111°; C6-C7-B8-O9 -72°; C7-B8-O9-H27 -10°; C7-B8-O10-H28 -178°; hydrogen bond O9-H···O13 2.04 Å; hydrogen bond N20-H···O10 2.27 Å, 15.9
- 3: O1-C2-O3-H21 1°; O1-C2-C4-C5 -97°; C6-C7-B8-O9 -34°; C7-B8-O9-H27 -178°; C7-B8-O10-H28 -179°, 17.2
- 4: O1-C2-O3-H21 177°; O1-C2-C4-C5 80°; C6-C7-B8-O9 168°; C7-B8-O9-H27 -178°; C7-B8-O10-H28 -179°; hydrogen bond O3-H···N20 1.96 Å, 25.2
- 5: O1-C2-O3-H21 1°; O1-C2-C4-C5 -85°; C6-C7-B8-O9 161°; C7-B8-O9-H27 -176°; C7-B8-O10-H28 179°, 34.7

O=C(O)[C@H]1CC[C@H]([C@@H](CO)[N+](=O)[O-])C1

- 1: O1-C2-O3-H15 -1°; O1-C2-C4-C5 -22°; C6-C7-C8-C9 61°; C7-C8-C9-O10 44°; C8-C9-O10-H25 60°; hydrogen bond O10-H···O13 2.16 Å, 0.0
- 2: O1-C2-O3-H15 -1°; O1-C2-C4-C5 -22°; C6-C7-C8-C9 64°; C7-C8-C9-O10 175°; C8-C9-O10-H25 -78°, 1.5
- 3: O1-C2-O3-H15 1°; O1-C2-C4-C5 -98°; C6-C7-C8-C9 65°; C7-C8-C9-O10 175°; C8-C9-O10-H25 -78°, 2.8
- 4: O1-C2-O3-H15 -1°; O1-C2-C4-C5 -36°; C6-C7-C8-C9 164°; C7-C8-C9-O10 179°; C8-C9-O10-H25 -77°, 3.9
- 5: O1-C2-O3-H15 -1°; O1-C2-C4-C5 -27°; C6-C7-C8-C9 159°; C7-C8-C9-O10 50°; C8-C9-O10-H25 65°; hydrogen bond O10-H···O13 2.14 Å, 5.1

O=C(O)[C@H]1CC[C@H](C(F)(F)F)O1

- 1: O1-C2-O3-H13 1°; O1-C2-C4-C5 -88°; C6-C7-C8-F9 -173°, 0.0
- 2: O1-C2-O3-H13 -180°; O1-C2-C4-C5 52°; C6-C7-C8-F9 65°; hydrogen bond O3-H···O12 1.94 Å, 1.5
- 3: O1-C2-O3-H13 1°; O1-C2-C4-C5 88°; C6-C7-C8-F9 -174°, 3.2
- 4: O1-C2-O3-H13 178°; O1-C2-C4-C5 68°; C6-C7-C8-F9 180°; hydrogen bond O3-H···O12 1.94 Å, 3.9

O=C(O)[C@H]1CC[C@@H](C(F)(F)F)O1

- 1: O1-C2-O3-H13 -178°; O1-C2-C4-C5 58°; C6-C7-C8-F9 60°; hydrogen bond O3-H···O12 1.98 Å, 0.0
- 2: O1-C2-O3-H13 179°; O1-C2-C4-C5 69°; C6-C7-C8-F9 53°; hydrogen bond O3-H···O12 1.96 Å, 0.5
- 3: O1-C2-O3-H13 -3°; O1-C2-C4-C5 10°; C6-C7-C8-F9 -61°, 5.3
- 4: O1-C2-O3-H13 1°; O1-C2-C4-C5 -102°; C6-C7-C8-F9 53°, 7.7
- 5: O1-C2-O3-H13 1°; O1-C2-C4-C5 76°; C6-C7-C8-F9 56°, 8.5

O=C(O)[C@@H]1CC[C@@H](/C=C/n2cncn2)CC1

- 1: O1-C2-O3-H17 1°; O1-C2-C4-C5 18°; C6-C7-C8-C9 -118°; C8-C9-N10-C11 -179°; C2 on C4 equatorial; C8 on C7 equatorial, 0.0
- 2: O1-C2-O3-H17 1°; O1-C2-C4-C5 14°; C6-C7-C8-C9 121°; C8-C9-N10-C11 179°; C2 on C4 equatorial; C8 on C7 equatorial, 1.9
- 3: O1-C2-O3-H17 0°; O1-C2-C4-C5 -117°; C6-C7-C8-C9 -119°; C8-C9-N10-C11 180°; C2 on C4 equatorial; C8 on C7 equatorial, 2.9
- 4: O1-C2-O3-H17 1°; O1-C2-C4-C5 14°; C6-C7-C8-C9 -119°; C8-C9-N10-C11 0°; C2 on C4 equatorial; C8 on C7 equatorial, 4.2
- 5: O1-C2-O3-H17 0°; O1-C2-C4-C5 16°; C6-C7-C8-C9 2°; C8-C9-N10-C11 3°; C2 on C4 equatorial; C8 on C7 equatorial, 5.8

O=C(O)[C@H]1CC[C@H](/C=N/[C@H]2CC[C@H]3OCCC[C@@H]3C2)C1

- 1: O1-C2-O3-H21 1°; O1-C2-C4-C5 -92°; C6-C7-C8-N9 -108°; C8-N9-C10-C11 124°, 0.0
- 2: O1-C2-O3-H21 1°; O1-C2-C4-C5 -92°; C6-C7-C8-N9 -1°; C8-N9-C10-C11 123°, 2.1
- 3: O1-C2-O3-H21 1°; O1-C2-C4-C5 -94°; C6-C7-C8-N9 -5°; C8-N9-C10-C11 118°, 2.2
- 4: O1-C2-O3-H21 -1°; O1-C2-C4-C5 -47°; C6-C7-C8-N9 -119°; C8-N9-C10-C11 123°, 4.0
- 5: O1-C2-O3-H21 1°; O1-C2-C4-C5 -77°; C6-C7-C8-N9 -114°; C8-N9-C10-C11 125°, 5.3